**Vibrations (computed, isolated molecules, harmonic)**

CCOc1[nH]ccc1/C=N/[C@H]1CC[C@@H](C(F)F)CC1, C14H20F2N2O:

Frequencies (harmonic, cm-1): 14, 25, 36, 53, 79, 86, 90, 104, 159, 182, 198, 230, 240, 264, 284, 304, 331, 356, 379, 415, 447, 467, 471, 486, 516, 528, 551, 638, 657, 678, 694, 735, 751, 780, 795, 818, 826, 854, 891, 901, 912, 918, 954, 962, 993, 1003, 1019, 1056, 1063, 1083, 1091, 1096, 1102, 1118, 1118, 1163, 1174, 1184, 1195, 1219, 1222, 1260, 1281, 1298, 1304, 1322, 1325, 1336, 1356, 1360, 1376, 1386, 1388, 1393, 1394, 1412, 1418, 1426, 1427, 1432, 1482, 1491, 1493, 1494, 1505, 1508, 1516, 1525, 1538, 1619, 1699, 2958, 2987, 3014, 3022, 3028, 3036, 3038, 3060, 3079, 3082, 3084, 3085, 3096, 3110, 3113, 3121, 3147, 3245, 3280, 3679
Zero-point energy: 867 kJ/mol
Entropy at 298.15 K (vibrations below 60 cm^-1 counted as 60): 580.3 J/(mol K)
Rotational constants (GHz): 0.658, 0.207, 0.175

CCOc1[nH]ccc1/C=N/[C@H]1CC[C@H](C(F)F)CC1, C14H20F2N2O:

Frequencies (harmonic, cm-1): 19, 27, 41, 46, 56, 79, 96, 112, 133, 170, 171, 192, 227, 247, 297, 306, 336, 344, 374, 406, 431, 440, 464, 474, 488, 502, 549, 597, 633, 641, 668, 708, 759, 800, 803, 819, 843, 875, 907, 915, 917, 938, 968, 971, 1003, 1029, 1060, 1072, 1075, 1081, 1092, 1102, 1115, 1124, 1143, 1157, 1178, 1181, 1185, 1190, 1241, 1258, 1276, 1288, 1301, 1312, 1325, 1333, 1339, 1340, 1380, 1381, 1383, 1393, 1398, 1400, 1418, 1429, 1440, 1447, 1488, 1492, 1494, 1500, 1509, 1510, 1518, 1533, 1534, 1624, 1701, 2923, 2997, 3009, 3011, 3027, 3035, 3037, 3039, 3052, 3072, 3075, 3084, 3088, 3095, 3097, 3134, 3139, 3264, 3282, 3684
Zero-point energy: 866 kJ/mol
Entropy at 298.15 K (vibrations below 60 cm^-1 counted as 60): 592.3 J/(mol K)
Rotational constants (GHz): 0.812, 0.119, 0.110